# Enthalpies of isomers of C11H19N3O5S, computed (isolated molecules, 298.15 K, machine-learned potential, ±4 kJ/mol)

isomer,enthalpy above the lowest of these (kJ/mol)
CC(=O)N[C@H]1CO[C@]2(C[C@@H](C[C@H]3CN3)S(N)(=O)=O)O[C@H]12,0
O=S(=O)(N[C@H]1C[C@H]2COCN[C@]23CCO[C@@H]3O1)[C@@H]1CN1,56